Proton affinities, calculated (isolated molecules, 298.15 K, from a machine-learned potential, ±0.5 kcal/mol)

CN(C)c1cc(CN)nc(CN)c1:

{"ion_formed": "CN(C)c1cc(CN)[nH+]c(CN)c1", "atom": "N", "proton_affinity_kcal_per_mol": 253.2}
{"ion_formed": "CN(C)c1cc(CN)nc(C[NH3+])c1", "atom": "N", "proton_affinity_kcal_per_mol": 238.3}
{"ion_formed": "C[NH+](C)c1cc(CN)nc(CN)c1", "atom": "N", "proton_affinity_kcal_per_mol": 224.1}

CN(C)c1cc(F)cc(C=O)n1:

{"ion_formed": "CN(C)c1cc(F)cc(C=O)[nH+]1", "atom": "N", "proton_affinity_kcal_per_mol": 227.1}
{"ion_formed": "C[NH+](C)c1cc(F)cc(C=O)n1", "atom": "N", "proton_affinity_kcal_per_mol": 212.8}
{"ion_formed": "CN(C)c1cc(F)cc(C=[OH+])n1", "atom": "O", "proton_affinity_kcal_per_mol": 207.1}

CN(C)c1cc(N)nc(S)c1:

{"ion_formed": "CN(C)c1cc(N)[nH+]c(S)c1", "atom": "N", "proton_affinity_kcal_per_mol": 236.6}
{"ion_formed": "C[NH+](C)c1cc(N)nc(S)c1", "atom": "N", "proton_affinity_kcal_per_mol": 220.3}
{"ion_formed": "CN(C)c1cc([NH3+])nc(S)c1", "atom": "N", "proton_affinity_kcal_per_mol": 215.6}
{"ion_formed": "CN(C)c1cc(N)nc([SH2+])c1", "atom": "S", "proton_affinity_kcal_per_mol": 200.0}